Computed deprotonation enthalpies (gas phase, 298.15 K, ±2 kJ/mol):

O=CC1CC(CO)CO1

ion formed	atom	deprotonation enthalpy (kJ/mol)
O=C[C-]1CC(CO)CO1	C	1503.2
O=CC1CC(C[O-])CO1	O	1530.6

C=Cc1nc(C(F)(F)F)c[nH]1

ion formed	atom	deprotonation enthalpy (kJ/mol)
C=Cc1nc(C(F)(F)F)c[n-]1	N	1390.4